Interaction energies (calculated, isolated molecules, molecules kept rigid in the shapes that they have in contact, zero with the same shapes far apart, ±0.004 eV)

**C1=CCC=C1 and CC(C)(C)C, C···C**

| distance (Å) | energy (eV) |
| --- | --- |
| 3.42 | -0.045 |
| 3.62 | -0.098 |
| 3.82 | -0.111 |
| 4.02 | -0.105 |
| 4.22 | -0.092 |
| 4.52 | -0.070 |
| 4.82 | -0.052 |
| 5.32 | -0.031 |
| 5.82 | -0.018 |
| 6.82 | -0.007 |
| 7.82 | -0.003 |
| 9.82 | -0.001 |

**Oc1ccccn1 and CSSC, H···S**

| distance (Å) | energy (eV) |
| --- | --- |
| 1.93 | -0.109 |
| 2.13 | -0.241 |
| 2.33 | -0.271 |
| 2.53 | -0.254 |
| 2.73 | -0.221 |
| 3.03 | -0.166 |
| 3.33 | -0.119 |
| 3.83 | -0.067 |
| 4.33 | -0.038 |
| 5.33 | -0.014 |
| 6.33 | -0.005 |
| 8.33 | -0.002 |

**NC(=O)CCl and CC(C)=O, H···O**

| distance (Å) | energy (eV) |
| --- | --- |
| 1.52 | -0.135 |
| 1.72 | -0.341 |
| 1.92 | -0.386 |
| 2.12 | -0.362 |
| 2.32 | -0.315 |
| 2.62 | -0.242 |
| 2.92 | -0.182 |
| 3.42 | -0.114 |
| 3.92 | -0.075 |
| 4.92 | -0.036 |
| 5.92 | -0.020 |
| 7.92 | -0.009 |

**CO[C@@H](O)CF and c1ccncc1, H···N**

| distance (Å) | energy (eV) |
| --- | --- |
| 1.48 | -0.163 |
| 1.68 | -0.401 |
| 1.88 | -0.453 |
| 2.08 | -0.425 |
| 2.28 | -0.370 |
| 2.58 | -0.281 |
| 2.88 | -0.207 |
| 3.38 | -0.125 |
| 3.88 | -0.077 |
| 4.88 | -0.033 |
| 5.88 | -0.016 |
| 7.88 | -0.006 |

**CN(C)C and CC=O, N···C**

| distance (Å) | energy (eV) |
| --- | --- |
| 2.46 | -0.115 |
| 2.66 | -0.206 |
| 2.86 | -0.227 |
| 3.06 | -0.214 |
| 3.26 | -0.189 |
| 3.56 | -0.146 |
| 3.86 | -0.109 |
| 4.36 | -0.066 |
| 4.86 | -0.041 |
| 5.86 | -0.017 |
| 6.86 | -0.009 |
| 8.86 | -0.003 |

**C=C=CCC#N and Cc1ccccc1, C···C**

| distance (Å) | energy (eV) |
| --- | --- |
| 2.96 | -0.139 |
| 3.16 | -0.239 |
| 3.36 | -0.262 |
| 3.56 | -0.248 |
| 3.76 | -0.220 |
| 4.06 | -0.173 |
| 4.36 | -0.132 |
| 4.86 | -0.083 |
| 5.36 | -0.053 |
| 6.36 | -0.024 |
| 7.36 | -0.013 |
| 9.36 | -0.004 |